# Computed geometry and vibrations (isolated molecules, Å, at the energy minimum)

## CC(=O)C[C@@H](Br)CCC(=O)O, C7H11BrO3

22
C7H11BrO3
C 0.050 1.433 2.480
C 0.936 0.805 1.442
O 1.879 1.386 0.952
C 0.606 -0.628 1.061
C 1.302 -1.048 -0.218
Br 1.129 -2.998 -0.408
C 0.835 -0.361 -1.493
C -0.614 -0.597 -1.896
C -1.606 0.317 -1.237
O -1.359 1.195 -0.448
O -2.861 0.052 -1.646
H -0.925 1.616 2.029
H -0.092 0.757 3.323
H 0.481 2.370 2.816
H 0.944 -1.260 1.886
H -0.474 -0.757 1.001
H 2.371 -0.893 -0.111
H 1.478 -0.701 -2.303
H 1.014 0.707 -1.360
H -0.736 -0.452 -2.970
H -0.924 -1.626 -1.705
H -3.436 0.685 -1.197

Harmonic vibrations (cm^-1): 38, 46, 69, 103, 130, 145, 148, 178, 228, 246, 328, 367, 435, 480, 490, 536, 589, 616, 660, 690, 801, 812, 855, 907, 948, 979, 997, 1052, 1085, 1151, 1173, 1176, 1200, 1215, 1243, 1294, 1328, 1348, 1387, 1397, 1413, 1434, 1463, 1468, 1476, 1481, 1488, 1773, 1808, 3044, 3048, 3058, 3062, 3098, 3103, 3112, 3122, 3138, 3164, 3770
Zero-point energy: 4.798 eV
Entropy at 298.15 K (vibrations below 60 cm^-1 counted as 60): 473.4 J/(mol K)
Rotational constants (GHz): 0.863, 0.566, 0.396

## O=[N+]([O-])[C@@H](c1ccccc1)C(F)(F)F, C8H6F3NO2

20
C8H6F3NO2
O -2.922 1.274 0.528
N -1.869 1.077 1.108
O -1.310 1.851 1.866
C -1.186 -0.233 0.819
C -0.092 -0.051 -0.197
C 0.924 0.887 -0.020
C 1.916 1.014 -0.983
C 1.905 0.206 -2.115
C 0.895 -0.731 -2.289
C -0.106 -0.856 -1.333
C -0.718 -0.875 2.123
F -1.701 -0.872 3.025
F 0.343 -0.298 2.664
F -0.404 -2.147 1.863
H -1.969 -0.873 0.424
H 0.933 1.515 0.859
H 2.700 1.745 -0.847
H 2.681 0.309 -2.860
H 0.880 -1.360 -3.168
H -0.897 -1.581 -1.470

Harmonic vibrations (cm^-1): 34, 49, 65, 86, 153, 171, 244, 297, 308, 333, 382, 409, 501, 534, 548, 595, 625, 697, 707, 733, 775, 804, 860, 879, 922, 941, 979, 995, 1015, 1020, 1053, 1109, 1168, 1178, 1208, 1214, 1223, 1303, 1311, 1339, 1366, 1389, 1396, 1493, 1535, 1626, 1637, 1654, 3143, 3184, 3193, 3203, 3212, 3219
Zero-point energy: 3.721 eV
Entropy at 298.15 K (vibrations below 60 cm^-1 counted as 60): 454.1 J/(mol K)
Rotational constants (GHz): 1.090, 0.537, 0.470

## CS[C@H]1CC[C@H](C(=O)c2c(C)nnn2C(C)C)CC1, C14H23N3OS

42
C14H23N3OS
C 2.967 4.427 1.520
S 1.774 4.121 2.835
C 0.766 2.784 2.138
C -0.012 3.202 0.894
C -0.916 2.074 0.406
C -0.100 0.819 0.122
C -0.973 -0.325 -0.344
O -2.151 -0.379 -0.034
C -0.334 -1.392 -1.134
C 0.946 -1.539 -1.661
C 2.162 -0.676 -1.641
N 0.996 -2.719 -2.320
N -0.173 -3.307 -2.234
N -0.985 -2.527 -1.537
C -2.350 -2.990 -1.231
C -2.810 -3.989 -2.276
C -2.375 -3.575 0.172
C 0.649 0.385 1.390
C 1.558 1.504 1.890
H 3.598 3.560 1.337
H 2.481 4.738 0.599
H 3.593 5.243 1.873
H 0.049 2.593 2.943
H -0.598 4.094 1.114
H 0.692 3.468 0.100
H -1.671 1.843 1.160
H -1.455 2.381 -0.491
H 0.636 1.042 -0.653
H 2.481 -0.434 -0.629
H 2.002 0.259 -2.178
H 2.962 -1.219 -2.136
H -2.973 -2.102 -1.261
H -2.224 -4.903 -2.236
H -2.731 -3.577 -3.280
H -3.854 -4.229 -2.078
H -1.711 -4.438 0.228
H -3.386 -3.899 0.414
H -2.069 -2.835 0.908
H -0.092 0.140 2.157
H 1.229 -0.522 1.207
H 2.067 1.203 2.806
H 2.331 1.696 1.139

Harmonic vibrations (cm^-1): 14, 36, 37, 64, 71, 96, 111, 132, 166, 179, 188, 192, 205, 228, 246, 258, 259, 271, 286, 291, 327, 336, 362, 406, 439, 448, 452, 459, 496, 580, 625, 668, 712, 719, 753, 755, 767, 804, 834, 849, 909, 913, 914, 944, 968, 969, 974, 978, 995, 1019, 1045, 1056, 1067, 1078, 1087, 1115, 1120, 1133, 1163, 1169, 1201, 1221, 1238, 1241, 1263, 1281, 1289, 1306, 1311, 1327, 1344, 1357, 1360, 1362, 1371, 1375, 1386, 1402, 1409, 1416, 1421, 1430, 1472, 1480, 1488, 1490, 1491, 1491, 1493, 1498, 1501, 1504, 1507, 1511, 1518, 1569, 1718, 3020, 3024, 3027, 3034, 3044, 3047, 3048, 3049, 3056, 3063, 3078, 3090, 3091, 3099, 3116, 3119, 3131, 3137, 3137, 3139, 3143, 3145, 3153
Zero-point energy: 9.843 eV
Entropy at 298.15 K (vibrations below 60 cm^-1 counted as 60): 608.4 J/(mol K)
Rotational constants (GHz): 0.821, 0.153, 0.139